Acidities of CCN(C)C(=O)CO, computed (gas phase, 298.15 K, from a machine-learned potential, ±0.5 kcal/mol)

ion formed: atom, deprotonation enthalpy (kcal/mol)
- CCN(C)C(=O)C[O-]: O, 369.0
- CCN(C)C(=O)[CH-]O: C, 374.0